Electron affinities of radicals (calculated, isolated molecules, 298.15 K, ±0.02 eV)

| radical | anion | electron affinity (eV) |
| --- | --- | --- |
| COCNS(=O)(=O)[CH]CN | COCNS(=O)(=O)[CH-]CN | 2.234 |
| COCNS(=O)(=O)[CH]CO | COCNS(=O)(=O)[CH-]CO | 2.443 |
| COCNS(=O)(=O)CC[O] | COCNS(=O)(=O)CC[O-] | 2.654 |
| COC[N]S(=O)(=O)CCN | COC[N-]S(=O)(=O)CCN | 3.300 |
| COC[N]S(=O)(=O)CCO | COC[N-]S(=O)(=O)CCO | 3.513 |